## Electron affinities of radicals (calculated, isolated molecules, 298.15 K, ±1.9 kJ/mol)

{"radical": "C=CC(C)CC[NH]", "anion": "C=CC(C)CC[NH-]", "electron_affinity_kj_per_mol": 81.5}
{"radical": "C=CC(C)[CH]C(N)=O", "anion": "C=CC(C)[CH-]C(N)=O", "electron_affinity_kj_per_mol": 157.2}
{"radical": "C=CC(C)[CH]C(=O)O", "anion": "C=CC(C)[CH-]C(=O)O", "electron_affinity_kj_per_mol": 179.0}
{"radical": "C=CC(C)CC([NH])=O", "anion": "C=CC(C)CC([NH-])=O", "electron_affinity_kj_per_mol": 284.7}
{"radical": "[C]#CCC(C)SC", "anion": "[C-]#CCC(C)SC", "electron_affinity_kj_per_mol": 296.5}
{"radical": "[C]#CCC(C)[N+](=O)[O-]", "anion": "[C-]#CCC(C)[N+](=O)[O-]", "electron_affinity_kj_per_mol": 331.5}
{"radical": "C=CC(C)CC([O])=O", "anion": "C=CC(C)CC(=O)[O-]", "electron_affinity_kj_per_mol": 334.5}